Computed acidities of COc1cccc2ccc(S(C)(=O)=O)cc12 (isolated molecules, 298.15 K, machine-learned potential, ±0.6 kcal/mol)

ion formed: atom, deprotonation enthalpy (kcal/mol)
- [CH2-]S(=O)(=O)c1ccc2cccc(OC)c2c1: C, 363.4